Computed effects of one substituent (gas phase, 298.15 K, machine-learned potential, ±0.02 eV)

Bond dissociation enthalpy:

substituent: molecule, product, bond dissociation enthalpy (eV)
cyano: CC(=O)OC(CC#N)C1CC1, CC(=O)OC([CH]C#N)C1CC1 + [H], 4.110
2-hydroxyethyl: CC(=O)OC(CCCO)C1CC1, CC(=O)OC([CH]CCO)C1CC1 + [H], 4.296
nitro: CC(=O)OC(C[N+](=O)[O-])C1CC1, CC(=O)OC([CH][N+](=O)[O-])C1CC1 + [H], 4.310
cyclobutyl: CC(=O)OC(CC1CCC1)C1CC1, CC(=O)OC([CH]C1CCC1)C1CC1 + [H], 4.311
chloromethyl: CC(=O)OC(CCCl)C1CC1, CC(=O)OC([CH]CCl)C1CC1 + [H], 4.332
H: CC(=O)OC(C)C1CC1, [CH2]C(OC(C)=O)C1CC1 + [H], 4.465
trifluoromethyl: CC(=O)OC(CC(F)(F)F)C1CC1, CC(=O)OC([CH]C(F)(F)F)C1CC1 + [H], 4.507

substituent: molecule, product, bond dissociation enthalpy (eV)
2-furyl: C=CCN(C=O)Cc1ccco1, C=CCN([C]=O)Cc1ccco1 + [H], 4.082
tert-butyl: C=CCN(C=O)CC(C)(C)C, C=CCN([C]=O)CC(C)(C)C + [H], 4.087
H: C=CCN(C)C=O, C=CCN(C)[C]=O + [H], 4.089
fluoro: C=CCN(C=O)CF, C=CCN([C]=O)CF + [H], 4.107
propargyl: C#CCCN(C=O)CC=C, C#CCCN([C]=O)CC=C + [H], 4.109
difluoromethyl: C=CCN(C=O)CC(F)F, C=CCN([C]=O)CC(F)F + [H], 4.125
hydroxymethyl: C=CCN(C=O)CCO, C=CCN([C]=O)CCO + [H], 4.130

Proton affinity:

substituent: molecule, product, proton affinity (eV)
nitro: O=[N+]([O-])c1nccc(-c2ccccc2)n1, O=[N+]([O-])c1nccc(-c2ccccc2)[nH+]1, 9.115
trifluoromethyl: FC(F)(F)c1nccc(-c2ccccc2)n1, FC(F)(F)c1nccc(-c2ccccc2)[nH+]1, 9.209
chloro: Clc1nccc(-c2ccccc2)n1, Clc1nccc(-c2ccccc2)[nH+]1, 9.365
H: c1ccc(-c2ccncn2)cc1, c1ccc(-c2ccnc[nH+]2)cc1, 9.543
formyl: O=Cc1nccc(-c2ccccc2)n1, O=Cc1nccc(-c2ccccc2)[nH+]1, 9.555
ethynyl: C#Cc1nccc(-c2ccccc2)n1, C#Cc1nccc(-c2ccccc2)[nH+]1, 9.599
hydroxy: Oc1nccc(-c2ccccc2)n1, Oc1nccc(-c2ccccc2)[nH+]1, 9.622
methylthio: CSc1nccc(-c2ccccc2)n1, CSc1nccc(-c2ccccc2)[nH+]1, 9.754
ethyl: CCc1nccc(-c2ccccc2)n1, CCc1nccc(-c2ccccc2)[nH+]1, 9.787
methoxy: COc1nccc(-c2ccccc2)n1, COc1nccc(-c2ccccc2)[nH+]1, 9.816
isopropyl: CC(C)c1nccc(-c2ccccc2)n1, CC(C)c1nccc(-c2ccccc2)[nH+]1, 9.844
cyclopropyl: c1ccc(-c2ccnc(C3CC3)n2)cc1, c1ccc(-c2ccnc(C3CC3)[nH+]2)cc1, 9.870
tert-butyl: CC(C)(C)c1nccc(-c2ccccc2)n1, CC(C)(C)c1nccc(-c2ccccc2)[nH+]1, 9.893
dimethylamino: CN(C)c1nccc(-c2ccccc2)n1, CN(C)c1nccc(-c2ccccc2)[nH+]1, 10.030
acetamido: CC(=O)Nc1nccc(-c2ccccc2)n1, CC(=O)Nc1nccc(-c2ccccc2)[nH+]1, 10.090